## Tautomeric equilibria, computed (isolated molecules, 298.15 K, ±1.4 to 4 kJ/mol)

tautomer A: tautomer B; ΔH (A to B) (kJ/mol); ΔG (A to B) (kJ/mol)
- Oc1nc2ccc(Cl)cc2[nH]1: O=c1[nH]c2ccc(Cl)cc2[nH]1; -46; -46
- Oc1nc2ccc(Cl)cc2[nH]1: Oc1nc2cc(Cl)ccc2[nH]1; 0; 0
- CC(=O)Nc1cscc1C(=O)O: C=C(O)Nc1cscc1C(=O)O; 111; 113
- CC(=O)Nc1cscc1C(=O)O: CC(O)=Nc1cscc1C(=O)O; 64; 66
- CC(=O)Nc1onc(C(CO)(CB(O)O)C(N)=O)c1C(C)(C)C: CC(=O)Nc1onc(C(CO)(CB(O)O)C(=N)O)c1C(C)(C)C; 81; 76
- CC(=O)Nc1onc(C(CO)(CB(O)O)C(N)=O)c1C(C)(C)C: CC(O)=Nc1onc(C(CO)(CB(O)O)C(=N)O)c1C(C)(C)C; 94; 94
- CC(=O)Nc1onc(C(CO)(CB(O)O)C(N)=O)c1C(C)(C)C: C=C(O)N=C1ON=C(C(CO)(CB(O)O)C(=N)O)C1C(C)(C)C; 178; 178
- CC(=O)Nc1onc(C(CO)(CB(O)O)C(N)=O)c1C(C)(C)C: CC(=O)N=C1ON=C(C(CO)(CB(O)O)C(=N)O)C1C(C)(C)C; 125; 121
- C=CCC=NC[N+](=O)[O-]: C=CCC=NC=[N+]([O-])O; 31; 33
- CCCC(=O)N(C)CC(=O)O: CCC=C(O)N(C)CC(=O)O; 100; 103
- CCCC(=O)N(C)CC(=O)O: CCCC(=O)N(C)C=C(O)O; 82; 85
- CCCC(=O)N(C)CC(=O)O: CCC=C(O)N(C)C=C(O)O; 190; 190
- OCc1c[nH]cn1: OCc1cnc[nH]1; 3; 3
- CS(=O)(=O)c1ccc2ccc(N)cc2n1: CS(=O)(=O)c1ccc2ccc(=N)cc-2[nH]1; 109; 109
- COC(=O)CC(=O)CC(F)(F)F: COC(=O)C=C(O)CC(F)(F)F; -8; -4
- COC(=O)CC(=O)CC(F)(F)F: COC(=O)CC(O)=CC(F)(F)F; 35; 36
- COC(=O)CC(=O)CC(F)(F)F: COC(O)=CC(O)=CC(F)(F)F; 110; 113